Electron affinities of radicals, calculated (gas phase, 298.15 K, from a machine-learned potential, ±0.02 eV)

radical,anion,electron affinity (eV)
[CH2]C(=O)Nc1cc(C)[nH]n1,[CH2-]C(=O)Nc1cc(C)[nH]n1,1.698
COC(=O)C1CC(C(F)(F)F)C[CH]C1=O,COC(=O)C1CC(C(F)(F)F)C[CH-]C1=O,2.230
CC([O])O,CC([O-])O,2.340
CC(=O)[N]c1cc(C)[nH]n1,CC(=O)[N-]c1cc(C)[nH]n1,2.511
C#Cc1cc(S([CH2])(=O)=O)nc(C2CC2)n1,C#Cc1cc(S([CH2-])(=O)=O)nc(C2CC2)n1,2.757
CC(=O)NC1=N[N]C(C)=C1,CC(=O)Nc1cc(C)[n-]n1,2.763
COC(=O)[C]1CC(C(F)(F)F)CCC1=O,COC(=O)[C-]1CC(C(F)(F)F)CCC1=O,2.818
CCc1cc([S])ccn1,CCc1cc([S-])ccn1,2.824
[NH]C(=O)C=CC1CCC1,[NH-]C(=O)C=CC1CCC1,2.902
CS(=O)[CH]C(=O)C=CO,CS(=O)[CH-]C(=O)C=CO,2.975
COC(=O)C1=C[N]c2ccccc21,COC(=O)c1c[n-]c2ccccc12,3.038
CS(=O)CC(=O)C=C[O],CS(=O)CC(=O)C=C[O-],3.366
O=S(=O)([N]C1CC2CCCC2C1)c1cnc2cnncc2c1,O=S(=O)([N-]C1CC2CCCC2C1)c1cnc2cnncc2c1,3.743
[C]#Cc1cc(S(C)(=O)=O)nc(C2CC2)n1,[C-]#Cc1cc(S(C)(=O)=O)nc(C2CC2)n1,4.070